Computed positions (pm) and forces (nN, ±0.014), distorted molecules. Atoms in the order of the SMILES, hydrogens last

CP(C)[C@H](CO)N=O

Energy above the relaxed shape: 33 zJ

atom  x (pm)  y (pm)  z (pm)  Fx (nN)  Fy (nN)  Fz (nN)
C1    77.2    171.5   143.5   0.043    -0.001   -0.007
P2    -49.7   104.0   29.0    0.008    -0.001   0.008
C3    -121.5  -26.8   135.5   -0.032   -0.014   -0.028
C4    61.7    7.7     -88.0   -0.070   0.042    -0.023
C5    -13.3   -49.2   -207.0  -0.235   -1.271   0.688
O6    -125.8  -129.2  -167.3  -2.583   7.973    -4.356
N7    136.3   -90.2   -8.7    0.034    0.018    0.018
O8    100.8   -205.4  -25.3   0.071    -0.070   0.030
H9    140.1   94.6    187.8   -0.025   0.016    -0.016
H10   25.2    225.5   222.7   -0.001   -0.001   0.001
H11   139.9   243.0   90.4    -0.011   -0.009   0.012
H12   -47.7   -96.1   175.5   0.018    -0.008   0.005
H13   -170.7  23.5    218.7   -0.017   0.024    0.026
H14   -196.8  -81.5   79.2    0.019    0.002    0.004
H15   135.6   81.7    -119.8  0.013    0.021    -0.021
H16   55.1    -110.6  -266.4  0.051    0.108    -0.033
H17   -47.6   33.3    -269.0  -0.447   -0.231   0.105
H18   -96.4   -202.3  -127.3  3.163    -6.601   3.583

Bond to hydrogen, length, relaxed length, force on H away from its neighbour:
C1–H9 108.8 108.8 -0.032
C1–H10 109.1 109.1 0.001
C1–H11 108.9 108.9 -0.018
C3–H12 108.9 108.9 0.019
C3–H13 109.0 109.0 0.039
C3–H14 108.8 108.8 -0.016
C4–H15 109.3 109.3 0.029
C5–H16 109.4 109.4 -0.011
C5–H17 108.8 108.8 -0.094
O6–H18 88.4 96.0 8.135

CN(C)CC(=O)C[C@H](O)CCl

Energy above the relaxed shape: 63 zJ

atom  x (pm)  y (pm)  z (pm)  Fx (nN)  Fy (nN)  Fz (nN)
C1    -31.0   -57.0   272.9   -2.556   -2.207   -1.707
N2    -65.3   -21.2   134.4   2.144    -0.082   0.419
C3    -201.6  -48.2   105.0   -3.127   2.786    1.834
C4    -28.8   117.7   109.8   -4.426   0.115    -0.216
C5    -33.5   147.2   -37.6   -0.807   2.050    -3.234
O6    -128.6  206.5   -90.7   1.909    -1.628   1.955
C7    84.6    105.4   -126.3  -1.255   -1.420   1.879
C8    73.8    -47.0   -164.6  1.906    2.246    1.777
O9    105.6   -127.1  -52.5   1.268    -0.514   -2.617
C10   175.3   -69.6   -272.2  0.964    -1.117   0.066
Cl11  162.1   -236.1  -333.4  -0.082   -0.361   -0.452
H12   73.1    -47.2   285.9   1.767    0.379    0.532
H13   -89.1   2.0     343.4   0.038    0.274    0.445
H14   -58.4   -164.5  284.0   0.388    1.236    0.298
H15   -232.7  -18.8   5.9     0.448    0.192    -0.568
H16   -225.6  -150.1  118.3   -0.029   -1.910   0.244
H17   -270.7  10.8    176.0   1.154    -1.021   -1.219
H18   63.1    138.1   152.9   3.316    0.286    0.792
H19   -100.7  184.9   160.3   0.010    -0.136   -0.352
H20   81.7    165.9   -214.0  -0.228   0.748    -1.028
H21   176.4   124.9   -71.0   0.279    -0.473   -0.203
H22   -24.7   -65.3   -203.7  -0.975   -0.381   -0.233
H23   42.7    -107.1  15.8    -1.383   0.454    1.584
H24   163.1   -2.5    -355.9  -0.270   0.154    -0.208
H25   277.8   -62.7   -234.7  -0.451   0.327    0.210

Bond to hydrogen, length, relaxed length, force on H away from its neighbour:
C1–H12 105.4 108.8 1.847
C1–H13 108.8 109.8 0.417
C1–H14 111.5 108.9 -1.257
C3–H15 107.9 108.8 0.445
C3–H16 105.5 108.9 1.882
C3–H17 115.3 109.7 -1.964
C4–H18 103.5 109.0 3.329
C4–H19 110.6 109.7 -0.250
C7–H20 106.6 108.9 1.277
C7–H21 108.9 109.2 0.047
C8–H22 107.5 109.7 1.043
O9–H23 95.0 97.9 2.151
C10–H24 108.0 108.6 0.287
C10–H25 109.4 108.7 -0.330

N=C(CCCO)OCc1ccc(F)cc1

Energy above the relaxed shape: 115 zJ

atom  x (pm)  y (pm)  z (pm)  Fx (nN)  Fy (nN)  Fz (nN)
N1    22.5    -14.5   -253.3  -2.734   2.076    2.755
C2    74.3    68.2    -171.3  -1.576   0.126    -1.029
C3    215.9   97.8    -150.3  4.494    -1.649   -0.670
C4    279.9   5.3     -41.0   -3.165   -0.455   -0.087
C5    200.3   10.4    90.3    -1.119   -2.292   -1.081
O6    185.1   138.7   137.9   -2.882   3.817    -1.392
O7    -1.2    146.9   -90.6   0.571    0.462    -0.703
C8    -142.8  126.0   -89.3   0.170    -1.737   -1.584
C9    -168.2  14.9    9.7     -2.083   -0.550   -5.030
C10   -202.6  -111.3  -40.3   0.787    0.318    3.272
C11   -226.2  -212.5  50.9    -0.536   -2.333   -0.367
C12   -221.7  -185.1  185.8   -0.735   -2.394   2.531
F13   -247.0  -292.1  275.7   0.712    2.872    -2.312
C14   -196.3  -59.1   236.3   -0.231   -2.441   -0.578
C15   -171.4  37.2    141.7   0.982    3.891    4.025
H16   92.8    -60.7   -300.7  2.727    -1.778   -2.077
H17   234.1   201.2   -124.3  -0.407   0.377    0.287
H18   277.2   79.3    -243.2  -1.475   0.312    1.132
H19   281.6   -99.2   -75.4   0.027    0.509    -0.060
H20   378.5   35.9    -20.0   1.996    0.741    0.041
H21   98.9    -38.6   76.9    1.722    0.462    0.197
H22   254.8   -43.2   167.4   -0.031   -0.416   0.018
H23   114.7   183.4   79.7    2.571    -1.604   2.107
H24   -180.4  104.3   -194.7  0.888    0.087    2.340
H25   -182.3  219.5   -57.5   -0.595   1.030    0.558
H26   -201.1  -130.7  -142.1  -0.074   -0.381   -2.712
H27   -247.9  -316.6  20.8    0.183    1.283    0.148
H28   -192.9  -44.2   341.5   -0.052   0.495    0.870
H29   -150.3  138.4   180.7   -0.135   -0.822   -0.602

Bond to hydrogen, length, relaxed length, force on H away from its neighbour:
N1–H16 96.6 101.4 3.856
C3–H17 108.2 108.9 0.361
C3–H18 112.8 108.9 -1.785
C4–H19 110.0 109.2 -0.464
C4–H20 105.4 109.0 2.091
C5–H21 113.4 109.6 -1.762
C5–H22 108.6 108.9 0.203
O6–H23 101.7 96.1 -3.691
C8–H24 114.0 108.6 -2.473
C8–H25 106.4 108.7 1.293
C10–H26 103.6 108.1 2.734
C11–H27 110.5 108.0 -1.285
C14–H28 106.3 107.9 0.929
C15–H29 110.5 108.3 -0.991

C=C(C)[C@H]1CC[C@H]([Si](C)(C)C)C1=O

Energy above the relaxed shape: 1748 zJ

atom  x (pm)  y (pm)  z (pm)  Fx (nN)  Fy (nN)  Fz (nN)
C1    -37.2   -404.2  23.8    -4.537   -2.420   4.912
C2    25.6    -301.1  -21.6   -3.450   4.777    -0.430
C3    151.2   -324.4  -72.6   11.654   3.769    -6.799
C4    -37.5   -155.2  -35.6   6.226    -6.204   0.459
C5    -185.5  -134.8  1.1     4.634    -2.745   1.269
C6    -161.5  12.9    5.6     -16.105  5.318    -4.845
C7    -52.7   68.9    71.5    4.350    -2.952   8.764
Si8   16.4    226.7   29.6    3.703    3.370    -7.780
C9    -102.0  369.3   17.6    -9.997   -15.718  5.089
C10   165.7   275.0   116.3   -19.245  -27.299  13.750
C11   98.3    204.3   -175.0  -5.095   -18.174  8.427
C12   50.1    -60.1   60.0    -0.706   2.885    0.899
O13   159.2   -68.1   114.1   -3.094   -0.783   -2.020
H14   -128.9  -380.2  75.9    -0.965   -0.688   -0.387
H15   -0.3    -503.7  50.8    0.507    0.793    -1.204
H16   186.6   -422.6  -64.7   0.333    -2.563   1.110
H17   162.0   -315.0  -192.6  -0.818   0.701    3.813
H18   245.0   -257.5  -31.0   -4.093   -2.038   -1.449
H19   -3.5    -128.8  -142.1  -1.670   0.281    2.059
H20   -247.2  -179.4  -86.5   0.823    1.651    3.331
H21   -199.3  -180.2  117.3   -0.147   1.695    -5.427
H22   -168.8  61.6    -98.0   0.182    -2.087   1.173
H23   -269.3  52.0    46.3    3.816    -0.141   -0.856
H24   -83.8   89.4    183.8   1.526    -1.414   -2.311
H25   -70.1   456.2   0.6     3.781    10.984   -3.364
H26   -195.1  311.4   -65.4   4.051    3.984    4.172
H27   -146.3  372.5   136.9   0.958    -0.061   -5.296
H28   220.3   336.1   107.1   19.959   24.866   -4.300
H29   134.3   268.7   250.0   0.786    1.461    -5.585
H30   228.9   185.0   139.8   -0.668   0.362    -1.682
H31   183.2   123.8   -153.1  -2.664   3.260    -1.457
H32   118.8   292.8   -188.9  3.768    13.815   -3.638
H33   6.6     156.2   -220.1  2.196    1.312    -0.391

Bond to hydrogen, length, relaxed length, force on H away from its neighbour:
C1–H14 108.2 107.9 0.479
C1–H15 109.5 108.1 -0.847
C3–H16 104.7 108.8 2.601
C3–H17 120.9 109.1 -3.805
C3–H18 122.5 108.9 -4.739
C4–H19 114.9 110.1 -2.339
C5–H20 116.1 108.9 -3.586
C5–H21 125.5 109.2 -5.621
C6–H22 114.7 109.3 -1.957
C6–H23 121.7 108.8 -3.712
C7–H24 118.3 109.6 -2.840
C9–H25 94.1 109.1 12.031
C9–H26 137.5 109.0 -6.938
C9–H27 127.3 109.1 -5.298
C10–H28 82.5 109.0 32.122
C10–H29 137.5 109.1 -5.678
C10–H30 112.5 109.0 -1.017
C11–H31 119.0 109.1 -4.373
C11–H32 91.9 109.1 14.695
C11–H33 112.9 109.1 -2.186

CO[C@H]1CC[C@H](Cl)C1

Energy above the relaxed shape: 885 zJ

atom  x (pm)  y (pm)  z (pm)  Fx (nN)  Fy (nN)  Fz (nN)
C1    -272.8  -21.0   70.6    16.205   1.388    4.268
O2    -139.4  47.3    -14.8   -4.970   0.310    1.732
C3    1.3     44.7    55.8    -11.133  -10.474  -2.047
C4    50.6    -93.1   13.6    -3.961   -8.039   11.159
C5    122.2   -83.3   -109.7  11.562   0.806    7.319
C6    181.1   60.2    -81.8   0.328    -0.936   -3.339
Cl7   309.4   58.1    41.3    1.156    -0.610   -0.510
C8    69.8    131.5   -18.1   0.865    13.964   -7.948
H9    -353.7  -15.6   23.8    -10.437  2.436    -6.499
H10   -266.6  5.0     175.2   -0.481   1.068    -0.042
H11   -234.0  -115.5  61.2    0.615    -4.111   0.160
H12   -37.7   65.2    146.0   0.192    0.559    6.067
H13   101.3   -133.1  115.8   0.315    1.248    -4.128
H14   -27.4   -184.5  12.9    1.419    3.981    -0.263
H15   211.5   -157.2  -113.3  -2.104   1.817    0.159
H16   65.7    -109.5  -183.9  -5.144   -0.157   -7.739
H17   214.1   97.3    -176.5  1.190    1.405    -0.151
H18   78.4    234.4   26.7    1.971    -1.867   0.077
H19   -7.0    178.3   -100.2  2.412    -2.789   1.726

Bond to hydrogen, length, relaxed length, force on H away from its neighbour:
C1–H9 93.6 108.6 12.409
C1–H10 108.0 109.4 0.189
C1–H11 102.6 109.3 4.005
C3–H12 100.4 109.3 5.491
C4–H13 120.9 108.9 -3.771
C4–H14 120.2 108.9 -3.948
C5–H15 116.0 108.8 -2.783
C5–H16 96.9 109.2 8.970
C6–H17 106.9 108.5 0.988
C8–H18 112.6 108.7 -1.526
C8–H19 121.8 109.0 -3.757

CN(C)[C@H](CN)Cc1ccc(N)cc1

Energy above the relaxed shape: 42 zJ

atom  x (pm)  y (pm)  z (pm)  Fx (nN)  Fy (nN)  Fz (nN)
C1    148.5   169.0   -251.5  -0.019   0.044    -0.023
N2    201.0   132.5   -121.4  0.021    -0.010   -0.003
C3    316.9   46.3    -136.5  0.023    -0.015   0.069
C4    97.7    79.1    -32.3   -0.024   0.014    0.043
C5    141.9   93.6    113.4   -0.022   -0.040   -0.020
N6    173.9   229.7   154.1   -0.006   0.012    0.015
C7    54.1    -65.4   -63.2   0.012    0.011    -0.041
C8    -75.9   -101.5  3.1     0.021    -0.052   0.077
C9    -80.9   -185.6  114.1   0.013    0.086    -0.183
C10   -201.1  -215.9  176.8   -0.573   -0.196   0.303
C11   -320.9  -162.1  130.1   -2.010   0.519    -0.067
N12   -448.9  -191.4  187.8   8.529    -6.728   2.659
C13   -317.1  -77.9   18.8    0.310    -0.009   -0.111
C14   -196.5  -48.5   -43.1   -0.069   0.034    -0.037
H15   65.1    238.1   -239.4  0.015    -0.014   -0.005
H16   226.4   219.1   -308.9  -0.016   -0.014   0.007
H17   113.8   82.8    -310.5  0.002    -0.005   -0.003
H18   394.6   100.7   -190.1  0.005    0.005    -0.009
H19   295.6   -45.8   -192.5  -0.014   0.004    -0.002
H20   356.8   18.7    -39.0   -0.016   0.009    -0.048
H21   10.4    143.8   -46.0   0.013    -0.009   -0.002
H22   229.5   30.6    130.7   -0.005   0.007    0.004
H23   63.1    55.0    178.1   -0.002   0.004    -0.005
H24   228.9   272.2   80.4    0.008    0.013    -0.014
H25   88.8    284.1   160.6   0.016    -0.006   0.003
H26   132.0   -134.7  -30.8   0.006    -0.005   0.004
H27   44.1    -77.2   -171.4  -0.001   -0.004   0.029
H28   10.8    -228.6  152.3   0.004    -0.013   0.021
H29   -202.0  -282.3  262.4   0.018    0.009    0.022
H30   -435.6  -225.0  285.2   -0.986   0.862    -1.924
H31   -515.3  -128.1  176.9   -5.258   5.477    -0.750
H32   -409.3  -36.4   -19.8   -0.010   0.011    -0.004
H33   -196.3  16.9    -129.5  0.012    -0.003   -0.008

Bond to hydrogen, length, relaxed length, force on H away from its neighbour:
C1–H15 109.0 109.0 -0.021
C1–H16 109.0 109.0 -0.022
C1–H17 110.1 110.1 0.005
C3–H18 108.9 108.9 0.010
C3–H19 109.9 109.9 0.000
C3–H20 108.9 108.9 -0.051
C4–H21 109.5 109.5 -0.015
C5–H22 109.3 109.3 -0.007
C5–H23 109.0 109.0 -0.003
N6–H24 101.3 101.3 0.020
N6–H25 101.2 101.2 -0.016
C7–H26 109.2 109.2 0.009
C7–H27 109.3 109.3 -0.028
C9–H28 108.2 108.2 0.016
C10–H29 108.3 108.3 0.012
N12–H30 103.9 100.7 -2.209
N12–H31 92.4 100.6 7.620
C13–H32 108.2 108.2 0.014
C14–H33 108.4 108.4 0.005